**Conformers (calculated, gas phase, atoms numbered as in the SMILES, hydrogens last, machine-learned potential, ±0.4 kJ/mol)**

O=C[C@@H]1C[C@H]1Oc1cccc2ncncc12:

conformer: shape | relative energy (kJ/mol)
1: O1-C2-C3-C4 29°; C4-C5-O6-C7 153°; C5-O6-C7-C8 -1° | 0.00
2: O1-C2-C3-C4 30°; C4-C5-O6-C7 -83°; C5-O6-C7-C8 1° | 3.13

CC(=O)NCC[C@@H]1CC[C@@H](C(=O)Nc2ccccc2C(=O)O)S1:

1: C1-C2-N4-C5 -170°; C2-N4-C5-C6 124°; N4-C5-C6-C7 -62°; C5-C6-C7-C8 -166°; C9-C10-C11-O12 -120°; hydrogen bond N13-H···O21 1.81 Å; hydrogen bond O22-H···O3 1.75 Å | 0.00
2: C1-C2-N4-C5 -176°; C2-N4-C5-C6 81°; N4-C5-C6-C7 54°; C5-C6-C7-C8 176°; C9-C10-C11-O12 -86°; hydrogen bond N4-H···O21 2.11 Å; hydrogen bond N13-H···O21 1.88 Å | 8.26
3: C1-C2-N4-C5 179°; C2-N4-C5-C6 -78°; N4-C5-C6-C7 176°; C5-C6-C7-C8 -180°; C9-C10-C11-O12 26°; hydrogen bond N13-H···O21 1.82 Å | 25.78
4: C1-C2-N4-C5 -177°; C2-N4-C5-C6 82°; N4-C5-C6-C7 -175°; C5-C6-C7-C8 -64°; C9-C10-C11-O12 -94°; hydrogen bond N13-H···O21 1.86 Å | 27.16
5: C1-C2-N4-C5 180°; C2-N4-C5-C6 80°; N4-C5-C6-C7 -177°; C5-C6-C7-C8 58°; C9-C10-C11-O12 24°; hydrogen bond N13-H···O21 1.82 Å | 30.94

CC(=O)NCC[C@@H]1CC[C@H](C(=O)Nc2ccccc2C(=O)O)S1:

1: C1-C2-N4-C5 177°; C2-N4-C5-C6 -82°; N4-C5-C6-C7 -60°; C5-C6-C7-C8 78°; C9-C10-C11-O12 -36°; hydrogen bond N4-H···O12 2.04 Å; hydrogen bond N13-H···O21 1.81 Å | 0.00
2: C1-C2-N4-C5 180°; C2-N4-C5-C6 76°; N4-C5-C6-C7 59°; C5-C6-C7-C8 178°; C9-C10-C11-O12 94°; hydrogen bond N13-H···O21 1.87 Å | 3.57
3: C1-C2-N4-C5 180°; C2-N4-C5-C6 78°; N4-C5-C6-C7 53°; C5-C6-C7-C8 173°; C9-C10-C11-O12 -10°; hydrogen bond N13-H···O21 1.82 Å | 6.92
4: C1-C2-N4-C5 180°; C2-N4-C5-C6 73°; N4-C5-C6-C7 51°; C5-C6-C7-C8 171°; C9-C10-C11-O12 -31°; hydrogen bond N13-H···O21 1.82 Å | 8.58
5: C1-C2-N4-C5 176°; C2-N4-C5-C6 -78°; N4-C5-C6-C7 177°; C5-C6-C7-C8 -179°; C9-C10-C11-O12 -32°; hydrogen bond N13-H···O21 1.82 Å | 8.88

C=C[C@@H](S)O/C=C\CC#N:

1: C1-C2-C3-S4 -118°; C2-C3-S4-H15 61°; C2-C3-O5-C6 174°; C3-O5-C6-C7 150°; C6-C7-C8-C9 -56° | 0.00
2: C1-C2-C3-S4 -120°; C2-C3-S4-H15 52°; C2-C3-O5-C6 169°; C3-O5-C6-C7 -171°; C6-C7-C8-C9 126° | 0.09
3: C1-C2-C3-S4 113°; C2-C3-S4-H15 55°; C2-C3-O5-C6 171°; C3-O5-C6-C7 -176°; C6-C7-C8-C9 -128° | 3.81
4: C1-C2-C3-S4 15°; C2-C3-S4-H15 56°; C2-C3-O5-C6 166°; C3-O5-C6-C7 166°; C6-C7-C8-C9 -126° | 3.84
5: C1-C2-C3-S4 116°; C2-C3-S4-H15 -177°; C2-C3-O5-C6 -60°; C3-O5-C6-C7 154°; C6-C7-C8-C9 -127° | 6.75

N#CN(N)[C@@H]1[C@@](O)([C@@H](c2ccns2)[N+](=O)[O-])CO[C@@]1(Br)B(O)O:

1: C2-N3-N4-H24 47°; C2-N3-C5-C6 -133°; C5-C6-O7-H27 -1°; C5-C6-C8-C9 -50°; C6-C8-C9-C10 105° | 0.00
2: C2-N3-N4-H24 38°; C2-N3-C5-C6 45°; C5-C6-O7-H27 72°; C5-C6-C8-C9 178°; C6-C8-C9-C10 56°; hydrogen bond O7-H···O16 2.00 Å | 9.39
3: C2-N3-N4-H24 55°; C2-N3-C5-C6 47°; C5-C6-O7-H27 -64°; C5-C6-C8-C9 -60°; C6-C8-C9-C10 -81°; hydrogen bond O7-H···N1 2.28 Å | 11.66
4: C2-N3-N4-H24 40°; C2-N3-C5-C6 -135°; C5-C6-O7-H27 36°; C5-C6-C8-C9 174°; C6-C8-C9-C10 -138° | 28.81
5: C2-N3-N4-H24 -48°; C2-N3-C5-C6 -149°; C5-C6-O7-H27 32°; C5-C6-C8-C9 -61°; C6-C8-C9-C10 -87° | 59.77

N#CN(N)[C@@H]1[C@@](O)([C@@H](c2ccns2)[N+](=O)[O-])CO[C@]1(Br)B(O)O:

1: C2-N3-N4-H24 -67°; C2-N3-C5-C6 81°; C5-C6-O7-H27 48°; C5-C6-C8-C9 60°; C6-C8-C9-C10 -98°; hydrogen bond N4-H···O22 2.21 Å | 0.00
2: C2-N3-N4-H24 145°; C2-N3-C5-C6 50°; C5-C6-O7-H27 -74°; C5-C6-C8-C9 163°; C6-C8-C9-C10 -131°; hydrogen bond O23-H···O18 2.29 Å | 1.84
3: C2-N3-N4-H24 -68°; C2-N3-C5-C6 81°; C5-C6-O7-H27 44°; C5-C6-C8-C9 62°; C6-C8-C9-C10 78°; hydrogen bond N4-H···O23 2.21 Å | 1.99
4: C2-N3-N4-H24 79°; C2-N3-C5-C6 -164°; C5-C6-O7-H27 32°; C5-C6-C8-C9 179°; C6-C8-C9-C10 59°; hydrogen bond O23-H···O18 2.22 Å | 5.22
5: C2-N3-N4-H24 -63°; C2-N3-C5-C6 -70°; C5-C6-O7-H27 179°; C5-C6-C8-C9 176°; C6-C8-C9-C10 73° | 38.01